Calculated positions (Å) and forces (eV/Å, ±0.009), distorted molecules. Atoms in the order of the SMILES, hydrogens last

COO[C@@H]1CCC[C@H](C(N)=O)C1:

Energy above the relaxed shape: 3.017 eV

atom	x (Å)	y (Å)	z (Å)	Fx (eV/Å)	Fy (eV/Å)	Fz (eV/Å)
C1	0.400	3.171	2.013	5.790	1.818	-1.906
O2	0.644	2.955	0.620	-2.318	-0.671	0.168
O3	-0.751	2.358	0.199	1.044	1.259	1.198
C4	-0.447	1.178	-0.447	2.873	-0.822	0.629
C5	-1.685	0.650	-1.000	-1.894	-0.930	-2.037
C6	-1.427	-0.690	-1.854	-4.526	0.343	3.942
C7	-0.761	-1.639	-0.888	-4.471	-5.140	-2.052
C8	0.418	-1.168	-0.304	6.175	-0.728	-0.041
C9	1.043	-2.309	0.614	5.012	2.909	-5.336
N10	2.406	-2.721	0.323	-5.218	5.007	-3.864
O11	0.495	-2.698	1.532	-3.512	-2.596	5.282
C12	0.359	0.116	0.426	-8.129	-0.583	0.862
H13	1.444	3.721	2.262	-2.174	-1.218	-0.100
H14	-0.317	3.878	2.167	-2.265	1.425	0.493
H15	0.368	2.277	2.522	-0.520	-1.791	1.242
H16	0.241	1.448	-1.217	0.514	0.097	-1.126
H17	-2.209	1.389	-1.625	0.562	0.014	-0.091
H18	-2.419	0.519	-0.203	0.152	-0.714	0.154
H19	-2.475	-1.086	-2.202	1.928	0.607	0.724
H20	-0.887	-0.545	-2.695	1.948	0.787	-2.526
H21	-0.649	-2.693	-1.480	0.440	2.270	1.217
H22	-1.440	-2.027	-0.069	0.195	0.962	-0.750
H23	1.147	-1.008	-1.139	-0.110	-0.141	0.352
H24	2.829	-2.256	-0.471	0.380	-0.705	0.625
H25	2.759	-3.320	0.920	2.605	-3.434	3.117
H26	-0.414	-0.101	1.328	1.696	0.525	-1.500
H27	1.179	0.492	0.832	3.827	1.453	1.328

CC#C/C(O)=C\C(=O)CC#N:

Energy above the relaxed shape: 5.388 eV

atom	x (Å)	y (Å)	z (Å)	Fx (eV/Å)	Fy (eV/Å)	Fz (eV/Å)
C1	-0.749	-1.419	2.333	15.585	-10.882	-0.365
C2	0.146	-0.928	1.315	-0.564	-0.092	0.590
C3	0.822	-0.455	0.451	2.367	0.441	-2.672
C4	1.698	0.105	-0.687	-1.520	-5.888	10.130
O5	2.982	-0.050	-0.463	2.334	-1.936	2.514
C6	1.129	0.822	-1.503	3.754	6.016	-7.051
C7	-0.092	1.243	-1.945	-6.798	-2.338	-0.433
O8	-0.390	1.920	-2.886	1.361	1.767	-1.166
C9	-1.473	0.507	-1.402	5.969	-2.774	6.192
C10	-1.631	1.062	0.076	0.677	-3.582	-9.001
N11	-1.954	1.522	1.029	-1.647	2.842	6.195
H12	0.004	-1.590	3.364	-2.386	0.588	-2.690
H13	-1.396	-0.900	2.507	-12.882	10.291	3.557
H14	-1.023	-2.421	2.064	-0.487	-0.419	0.018
H15	3.137	-0.613	0.440	-0.845	2.084	-3.439
H16	2.036	1.306	-2.053	-1.843	-0.267	0.030
H17	-2.300	0.561	-1.995	-1.952	0.681	-1.464
H18	-1.153	-0.723	-1.155	-1.124	3.462	-0.944

C=C/C=C(/C(=O)C#N)C(F)F:

Energy above the relaxed shape: 4.332 eV

atom	x (Å)	y (Å)	z (Å)	Fx (eV/Å)	Fy (eV/Å)	Fz (eV/Å)
C1	2.054	-0.210	-1.936	-2.527	0.828	0.761
C2	0.870	0.370	-1.273	7.016	-7.717	-0.339
C3	0.489	-0.466	-0.184	-6.958	7.735	0.654
C4	-0.680	0.036	0.630	5.860	3.544	-9.468
C5	-1.124	-0.628	1.615	-5.544	-1.883	10.402
O6	-2.042	-0.057	2.441	3.189	-2.898	-2.750
C7	-0.530	-1.959	1.998	-5.829	15.993	-1.734
N8	-0.216	-2.968	2.048	4.944	-15.019	1.122
C9	-1.324	1.475	0.275	2.810	-3.950	3.595
F10	-1.836	1.526	-0.868	-1.309	0.356	-4.302
F11	-0.436	2.413	0.501	2.250	1.741	-0.773
H12	2.469	-1.209	-1.688	-0.553	0.846	0.242
H13	2.521	0.221	-2.820	-0.246	0.276	0.282
H14	0.603	1.242	-1.629	-2.081	4.161	-1.009
H15	0.912	-1.317	0.034	2.330	-4.323	0.933
H16	-1.970	1.620	1.021	-3.350	0.309	2.385

OC/C=C/C=C/C=C\Oc1ccccc1:

Energy above the relaxed shape: 3.013 eV

atom	x (Å)	y (Å)	z (Å)	Fx (eV/Å)	Fy (eV/Å)	Fz (eV/Å)
O1	4.128	2.604	-4.748	-2.416	0.783	-1.103
C2	4.071	2.518	-3.327	6.026	-9.052	-4.256
C3	3.574	1.065	-3.017	-5.384	7.556	5.396
C4	2.445	0.993	-2.156	2.150	3.728	-1.970
C5	1.801	-0.158	-1.825	-0.312	-4.109	0.107
C6	0.710	-0.313	-1.067	-2.041	2.309	2.419
C7	0.084	-1.547	-0.665	-0.492	-0.951	1.164
C8	-0.972	-1.684	0.231	2.347	1.397	-2.605
O9	-1.640	-0.558	0.675	3.366	-0.265	-6.217
C10	-2.201	-0.612	1.770	-5.128	-0.815	7.881
C11	-3.357	0.199	2.041	2.495	-1.132	-1.119
C12	-3.981	0.114	3.263	-3.519	2.800	-0.896
C13	-3.712	-0.696	4.287	3.980	-3.151	0.320
C14	-2.508	-1.545	4.044	-2.227	0.868	0.070
C15	-1.857	-1.564	2.803	-0.954	2.186	0.391
H16	3.192	2.528	-5.102	1.768	0.156	0.673
H17	3.632	3.199	-2.843	-3.555	5.292	3.505
H18	5.191	2.449	-3.145	-1.287	0.717	0.526
H19	3.889	0.273	-3.455	2.548	-4.931	-2.864
H20	1.910	1.938	-1.779	1.288	-1.162	-0.569
H21	2.256	-1.104	-2.179	-0.223	0.474	-0.022
H22	0.245	0.620	-0.526	0.896	-1.597	-1.354
H23	0.594	-2.479	-0.984	-0.708	0.545	0.130
H24	-1.386	-2.642	0.413	-0.513	-0.533	0.596
H25	-3.684	0.836	1.233	-0.205	0.215	0.188
H26	-4.900	0.753	3.364	0.959	-0.503	-0.115
H27	-4.278	-0.751	5.208	0.153	0.071	-0.155
H28	-2.204	-2.227	4.825	0.171	-0.029	-0.043
H29	-0.957	-2.098	2.689	0.818	-0.862	-0.076